Proton affinities (computed, isolated molecules, 298.15 K, from a machine-learned potential, ±2 kJ/mol)

**CC(=O)Oc1nccc(O)n1**

ion formed,atom,proton affinity (kJ/mol)
CC(=O)Oc1nc(O)cc[nH+]1,N,929
CC(=O)Oc1nccc(O)[nH+]1,N,894
CC(=O)Oc1nccc([OH2+])n1,O,696

**CC(=O)Oc1ncccn1**

ion formed,atom,proton affinity (kJ/mol)
CC(=O)Oc1nccc[nH+]1,N,911